Conformers, computed (gas phase, atoms numbered as in the SMILES, hydrogens last, machine-learned potential, ±0.4 kJ/mol)

**CCO[C@H](O[C@H](F)SC)c1cnnnc1Cl**

| conformer | shape | relative energy (kJ/mol) |
| --- | --- | --- |
| 1 | C1-C2-O3-C4 -180°; C2-O3-C4-O5 -66°; O3-C4-O5-C6 -63°; C4-O5-C6-F7 -92°; O5-C6-S8-C9 178° | 0.00 |
| 2 | C1-C2-O3-C4 -173°; C2-O3-C4-O5 -73°; O3-C4-O5-C6 121°; C4-O5-C6-F7 -65°; O5-C6-S8-C9 53° | 2.99 |
| 3 | C1-C2-O3-C4 -80°; C2-O3-C4-O5 -69°; O3-C4-O5-C6 -55°; C4-O5-C6-F7 -75°; O5-C6-S8-C9 55° | 3.10 |
| 4 | C1-C2-O3-C4 -83°; C2-O3-C4-O5 -69°; O3-C4-O5-C6 -62°; C4-O5-C6-F7 -91°; O5-C6-S8-C9 179° | 4.34 |
| 5 | C1-C2-O3-C4 -77°; C2-O3-C4-O5 -74°; O3-C4-O5-C6 145°; C4-O5-C6-F7 56°; O5-C6-S8-C9 178° | 6.11 |

**CCO[C@H](OC)Sc1ncnn1C**

| conformer | shape | relative energy (kJ/mol) |
| --- | --- | --- |
| 1 | C1-C2-O3-C4 -175°; C2-O3-C4-O5 -69°; O3-C4-O5-C6 -52°; O3-C4-S7-C8 -168°; C4-S7-C8-N9 38° | 0.00 |
| 2 | C1-C2-O3-C4 175°; C2-O3-C4-O5 52°; O3-C4-O5-C6 68°; O3-C4-S7-C8 -64°; C4-S7-C8-N9 -45° | 0.39 |
| 3 | C1-C2-O3-C4 -175°; C2-O3-C4-O5 -87°; O3-C4-O5-C6 -54°; O3-C4-S7-C8 -67°; C4-S7-C8-N9 -19° | 0.64 |
| 4 | C1-C2-O3-C4 -175°; C2-O3-C4-O5 -76°; O3-C4-O5-C6 -53°; O3-C4-S7-C8 -55°; C4-S7-C8-N9 -80° | 1.05 |
| 5 | C1-C2-O3-C4 -175°; C2-O3-C4-O5 -74°; O3-C4-O5-C6 161°; O3-C4-S7-C8 -69°; C4-S7-C8-N9 -81° | 2.81 |

**CCO[C@H](O[C@]1(C#N)C[C@H]1N(C)C)B(O)O**

| conformer | shape | relative energy (kJ/mol) |
| --- | --- | --- |
| 1 | C1-C2-O3-C4 -176°; C2-O3-C4-O5 -69°; O3-C4-O5-C6 130°; C4-O5-C6-C7 -68°; C9-C10-N11-C12 -81°; hydrogen bond O15-H···O3 2.13 Å | 0.00 |
| 2 | C1-C2-O3-C4 178°; C2-O3-C4-O5 -74°; O3-C4-O5-C6 -59°; C4-O5-C6-C7 -63°; C9-C10-N11-C12 -81°; hydrogen bond O15-H···O3 2.19 Å | 14.19 |
| 3 | C1-C2-O3-C4 178°; C2-O3-C4-O5 -71°; O3-C4-O5-C6 -63°; C4-O5-C6-C7 -71°; C9-C10-N11-C12 154°; hydrogen bond O15-H···O3 2.15 Å | 14.27 |
| 4 | C1-C2-O3-C4 -87°; C2-O3-C4-O5 -79°; O3-C4-O5-C6 -47°; C4-O5-C6-C7 -51°; C9-C10-N11-C12 -80° | 17.79 |
| 5 | C1-C2-O3-C4 178°; C2-O3-C4-O5 -70°; O3-C4-O5-C6 -67°; C4-O5-C6-C7 -70°; C9-C10-N11-C12 -79° | 23.35 |